Bond lengths and angles (computed, isolated molecules, atoms numbered as in the SMILES, hydrogens last)

O=C1NC(=O)[C@H](Cl)[C@@H]1O:

| bond | length (Å) |
| --- | --- |
| O1=C2 | 1.203 |
| C2-N3 | 1.379 |
| N3-C4 | 1.391 |
| C4=O5 | 1.198 |
| C4-C6 | 1.531 |
| C6-Cl7 | 1.773 |
| C6-C8 | 1.530 |
| C8-O9 | 1.386 |
| C8-C2 | 1.521 |

| angle | value (degrees) |
| --- | --- |
| O1-C2-N3 | 127.6 |
| O1-C2-C8 | 125.8 |
| N3-C2-C8 | 106.6 |
| C2-N3-C4 | 113.4 |
| N3-C4-O5 | 125.8 |
| N3-C4-C6 | 106.3 |
| O5-C4-C6 | 127.8 |
| C4-C6-Cl7 | 106.8 |
| C4-C6-C8 | 102.8 |
| Cl7-C6-C8 | 111.6 |
| C6-C8-O9 | 116.3 |
| C6-C8-C2 | 102.6 |
| O9-C8-C2 | 113.2 |

O/N=C(\COC(F)(F)F)c1ccc(Cl)cc1:

| bond | length (Å) |
| --- | --- |
| O1-N2 | 1.395 |
| N2=C3 | 1.283 |
| C3-C4 | 1.501 |
| C4-O5 | 1.439 |
| O5-C6 | 1.338 |
| C6-F7 | 1.318 |
| C6-F8 | 1.342 |
| C6-F9 | 1.337 |
| C3-C10 | 1.477 |
| C10:C11 | 1.395 |
| C11:C12 | 1.390 |
| C12:C13 | 1.386 |
| C13-Cl14 | 1.729 |
| C13:C15 | 1.391 |
| C15:C16 | 1.385 |
| C16:C10 | 1.399 |

| angle | value (degrees) |
| --- | --- |
| O1-N2-C3 | 113.0 |
| N2-C3-C4 | 123.2 |
| N2-C3-C10 | 116.8 |
| C4-C3-C10 | 119.9 |
| C3-C4-O5 | 107.1 |
| C4-O5-C6 | 114.4 |
| O5-C6-F7 | 108.5 |
| O5-C6-F8 | 112.2 |
| O5-C6-F9 | 112.7 |
| F7-C6-F8 | 108.2 |
| F7-C6-F9 | 108.6 |
| F8-C6-F9 | 106.4 |
| C3-C10-C11 | 120.8 |
| C3-C10-C16 | 120.4 |